Bonds broken and formed, calculated (isolated molecules, 298.15 K, bond dissociation enthalpies in kJ/mol, ±1.9 kJ/mol):

NCCCCC=O + methane, C → ethylamine, CCN + CCCC=O: ΔH 12 kJ/mol
  broken: C-C in NCCCCC=O 344, C-H in methane, C 438
  formed: C-C in ethylamine, CCN 345, C-H in CCCC=O 425